Calculated positions (Å), displacements from the relaxed shape (Å), forces (eV/Å, ±0.009) and work on the way back, half of force times distance (eV), a distorted molecule. Atoms in the order of the SMILES, hydrogens last

## O/N=C(\Cc1ccncc1)C(F)F

atom	x (Å)	y (Å)	z (Å)	dx (Å)	dy (Å)	dz (Å)	Fx (eV/Å)	Fy (eV/Å)	Fz (eV/Å)	work (eV)
O1	0.144	0.985	-2.366	-0.042	-0.052	-0.054	0.719	0.828	2.259	0.098
N2	0.284	2.087	-1.353	0.028	0.060	-0.012	-1.510	-0.784	-4.047	0.020
C3	0.716	1.609	-0.309	-0.038	0.031	-0.056	3.084	-2.125	4.220	0.210
C4	1.245	0.155	0.026	0.020	-0.020	0.027	-0.216	1.424	-4.070	0.071
C5	0.167	-0.797	0.095	0.078	0.016	-0.030	-5.155	-2.424	4.109	0.282
C6	-0.184	-1.792	-0.782	-0.038	-0.024	0.074	3.339	0.647	-4.236	0.228
C7	-1.215	-2.713	-0.734	-0.021	-0.046	-0.045	-0.021	1.679	3.005	0.106
N8	-2.005	-2.749	0.321	0.003	-0.078	-0.048	-0.688	0.785	1.437	0.066
C9	-1.804	-1.816	1.321	-0.029	-0.068	0.016	0.670	0.741	-0.457	0.039
C10	-0.778	-0.842	1.324	-0.024	-0.032	0.090	1.174	-1.200	-3.685	0.161
C11	0.951	2.613	0.797	0.058	-0.008	-0.013	-0.593	1.545	0.619	0.027
F12	0.325	2.192	1.941	0.064	-0.028	-0.005	-0.100	-0.077	-0.482	0.001
F13	2.247	2.799	1.183	0.042	0.035	0.050	-0.118	-0.652	-0.752	0.033
H14	-0.200	1.447	-3.110	0.001	-0.053	-0.051	-0.428	0.757	-0.819	-0.001
H15	1.886	-0.120	-0.854	0.015	0.000	-0.026	-0.389	0.277	0.709	0.012
H16	1.824	0.075	0.879	0.004	-0.097	-0.032	1.093	0.598	1.780	0.055
H17	0.469	-1.819	-1.759	0.000	-0.009	-0.016	-1.232	-0.023	1.787	0.014
H18	-1.441	-3.400	-1.467	-0.051	0.018	-0.024	-0.043	-1.258	-1.658	-0.010
H19	-2.551	-1.772	2.132	-0.112	-0.011	-0.027	0.531	-0.403	-0.520	0.020
H20	-0.653	-0.100	2.074	-0.032	-0.008	0.045	-0.134	0.326	0.681	-0.016
H21	0.571	3.617	0.524	0.077	0.034	0.023	0.017	-0.660	0.118	0.009

Sum of the work: 1.426 eV. Energy above the relaxed shape: 1.515 eV